Conformers (computed, gas phase, atoms numbered as in the SMILES, hydrogens last, machine-learned potential, ±0.004 eV):

**CP(C)C[C@H](O)[C@@H](O)[Si](C)(C)C**

conformer,shape,relative energy (eV)
1,C1-P2-C4-C5 169°; P2-C4-C5-O6 67°; C4-C5-O6-H22 -102°; C4-C5-C7-O8 82°; C5-C7-O8-H24 -70°; hydrogen bond O6-H···O8 2.05 Å,0.000
2,C1-P2-C4-C5 176°; P2-C4-C5-O6 -58°; C4-C5-O6-H22 42°; C4-C5-C7-O8 56°; C5-C7-O8-H24 59°,0.001
3,C1-P2-C4-C5 174°; P2-C4-C5-O6 -62°; C4-C5-O6-H22 53°; C4-C5-C7-O8 177°; C5-C7-O8-H24 -45°; hydrogen bond O8-H···O6 2.16 Å,0.005
4,C1-P2-C4-C5 -88°; P2-C4-C5-O6 64°; C4-C5-O6-H22 -170°; C4-C5-C7-O8 178°; C5-C7-O8-H24 -166°; hydrogen bond O6-H···O8 2.16 Å,0.047

**CS[C@H]1C[C@H](F)[C@H]1N(C)C**

conformer,shape,relative energy (eV)
1,C1-S2-C3-C4 77°; C5-C7-N8-C9 -63°,0.000
2,C1-S2-C3-C4 -50°; C5-C7-N8-C9 176°,0.038
3,C1-S2-C3-C4 -172°; C5-C7-N8-C9 -52°,0.067
4,C1-S2-C3-C4 75°; C5-C7-N8-C9 179°,0.162